## Computed conformers (isolated molecules, atoms numbered as in the SMILES, hydrogens last, from a machine-learned potential, ±0.004 eV)

### COCC[C@H]([SiH3])OC(C)=O

| conformer | shape | energy above the lowest (eV) |
| --- | --- | --- |
| 1 | C1-O2-C3-C4 169°; O2-C3-C4-C5 -68°; C3-C4-C5-Si6 51°; C4-C5-O7-C8 -84°; C5-O7-C8-C9 -180° | 0.000 |
| 2 | C1-O2-C3-C4 -170°; O2-C3-C4-C5 69°; C3-C4-C5-Si6 -55°; C4-C5-O7-C8 -83°; C5-O7-C8-C9 -180° | 0.026 |
| 3 | C1-O2-C3-C4 172°; O2-C3-C4-C5 -75°; C3-C4-C5-Si6 -176°; C4-C5-O7-C8 -92°; C5-O7-C8-C9 171° | 0.032 |
| 4 | C1-O2-C3-C4 -177°; O2-C3-C4-C5 62°; C3-C4-C5-Si6 -176°; C4-C5-O7-C8 -152°; C5-O7-C8-C9 180° | 0.049 |
| 5 | C1-O2-C3-C4 178°; O2-C3-C4-C5 179°; C3-C4-C5-Si6 -175°; C4-C5-O7-C8 -149°; C5-O7-C8-C9 179° | 0.083 |

### Cc1ccc(C(=O)/C=C/[C@H](O)[C@H]2CO2)cc1

| conformer | shape | energy above the lowest (eV) |
| --- | --- | --- |
| 1 | C4-C5-C6-O7 -12°; C5-C6-C8-C9 170°; C8-C9-C10-O11 1°; C9-C10-O11-H25 -165°; C9-C10-C12-C13 89°; hydrogen bond O11-H···O14 2.19 Å | 0.000 |
| 2 | C4-C5-C6-O7 -26°; C5-C6-C8-C9 -30°; C8-C9-C10-O11 -134°; C9-C10-O11-H25 -160°; C9-C10-C12-C13 85°; hydrogen bond O11-H···O14 2.16 Å | 0.063 |
| 3 | C4-C5-C6-O7 27°; C5-C6-C8-C9 31°; C8-C9-C10-O11 7°; C9-C10-O11-H25 -163°; C9-C10-C12-C13 88°; hydrogen bond O11-H···O14 2.17 Å | 0.067 |
| 4 | C4-C5-C6-O7 -29°; C5-C6-C8-C9 -29°; C8-C9-C10-O11 0°; C9-C10-O11-H25 -166°; C9-C10-C12-C13 90°; hydrogen bond O11-H···O14 2.21 Å | 0.076 |
| 5 | C4-C5-C6-O7 -148°; C5-C6-C8-C9 28°; C8-C9-C10-O11 -134°; C9-C10-O11-H25 -161°; C9-C10-C12-C13 85°; hydrogen bond O11-H···O14 2.17 Å | 0.088 |

### Cc1ccc(C(=O)/C=C\[C@H](O)[C@H]2CO2)cc1

| conformer | shape | energy above the lowest (eV) |
| --- | --- | --- |
| 1 | C4-C5-C6-O7 164°; C5-C6-C8-C9 158°; C8-C9-C10-O11 -153°; C9-C10-O11-H25 -161°; C9-C10-C12-C13 83°; hydrogen bond O11-H···O14 2.15 Å | 0.000 |
| 2 | C4-C5-C6-O7 -15°; C5-C6-C8-C9 156°; C8-C9-C10-O11 -152°; C9-C10-O11-H25 -161°; C9-C10-C12-C13 84°; hydrogen bond O11-H···O14 2.15 Å | 0.000 |
| 3 | C4-C5-C6-O7 -163°; C5-C6-C8-C9 -154°; C8-C9-C10-O11 -76°; C9-C10-O11-H25 68°; C9-C10-C12-C13 -138°; hydrogen bond O11-H···O7 1.96 Å | 0.044 |